Calculated enthalpies of isomers (isolated molecules, 298.15 K)

C5H9FO2S (±0.4 kcal/mol)

isomer	enthalpy above the lowest of these (kcal/mol)
CS(=O)(=O)C/C=C/CF	28.8
OCCCOC(=S)CF	26.2
CC(=O)O[C@H](S)CCF	0.0

C5H10N2O (±0.18 kcal/mol)

isomer	enthalpy above the lowest of these (kcal/mol)
O/N=C\N1CCCC1	1.3
O/N=C/N1CCCC1	0.0

C12H19F3N2O2 (±0.3 kcal/mol)

isomer	enthalpy above the lowest of these (kcal/mol)
CC(C)(C(F)F)[C@]12CC[C@H](N)O[C@@H]1[C@H](F)[C@H](C=O)N2	12.2
CC(C)(C(F)F)[C@]12CC[C@H](N)O[C@@H]1[C@@H](F)[C@H](C=O)N2	9.5
CC(C)(C(F)F)[C@]12CC[C@@H](N)O[C@H]1[C@H](F)[C@H](C=O)N2	1.4
CC(C)(C(F)F)[C@]12CC[C@@H](N)O[C@H]1[C@H](F)[C@@H](C=O)N2	0.0

C10H15NO2 (±0.2 kcal/mol)

isomer	enthalpy above the lowest of these (kcal/mol)
COC(=O)/C=C/C=C\C=C/N(C)C	6.2
COC(=O)/C=C/C=C/C=C\N(C)C	4.3
COC(=O)/C=C/C=C\C=C\N(C)C	1.0
COC(=O)/C=C/C=C/C=C/N(C)C	0.0

C6H10N2O2S (±0.5 kcal/mol)

isomer	enthalpy above the lowest of these (kcal/mol)
C=C(C)NC(=S)NOC(C)=O	67.4
C=CCNC(=S)NC(=O)OC	28.2
NC(=O)[C@H]1CCN(S)C(=O)C1	19.2
CC(=O)CNC(=S)NC(C)=O	12.2
NC(=O)N1CC[C@H](S)CC1=O	0.0

C17H33NOSi (±0.3 kcal/mol)

isomer	enthalpy above the lowest of these (kcal/mol)
C[Si](C)(C)[C@]12CCC[C@H]1[C@@H](CN[C@H]1CCCCO1)CC2	0.9
C[Si](C)(C)[C@]12CCC[C@H]1[C@H](CN[C@H]1CCCCO1)CC2	0.0
C[Si](C)(C)[C@]12CCC[C@H]1[C@@H](CN[C@@H]1CCCCO1)CC2	0.0